# Acidities, computed (gas phase, 298.15 K, ±0.03 eV)

## CSCOCc1ccnc(C(F)(F)B(O)O)n1

ion formed: atom; deprotonation enthalpy (eV)
CSCOCc1ccnc(C(F)(F)B([O-])O)n1: O; 15.075

## CC(=O)OC(CN)C(=O)NCN(C)C

CC(=O)OC(CN)C(=O)[N-]CN(C)C: N; 15.153
[CH2-]C(=O)OC(CN)C(=O)NCN(C)C: C; 15.432
CC(=O)O[C-](CN)C(=O)NCN(C)C: C; 15.945